## Enthalpies of homolysis (computed, gas phase, 298.15 K, some bonds left out, ±0.5 kcal/mol)

### C#Cc1ccc2cccc(-c3ccccc3)c2c1

bond: radicals formed, enthalpy of homolysis (kcal/mol)
C-C: [C]#C + [c]1ccc2cccc(-c3ccccc3)c2c1, 140.0
C-C: C#Cc1ccc2ccc[c]c2c1 + [c]1ccccc1, 117.4
C-H: [C]#Cc1ccc2cccc(-c3ccccc3)c2c1 + [H], 129.7
C-H: C#Cc1[c]cc2cccc(-c3ccccc3)c2c1 + [H], 114.1
C-H: C#Cc1c[c]c2cccc(-c3ccccc3)c2c1 + [H], 113.2
C-H: C#Cc1ccc2[c]ccc(-c3ccccc3)c2c1 + [H], 113.3
C-H: C#Cc1ccc2c[c]cc(-c3ccccc3)c2c1 + [H], 112.8
C-H: C#Cc1ccc2cc[c]c(-c3ccccc3)c2c1 + [H], 113.1
C-H: C#Cc1ccc2cccc(-c3[c]cccc3)c2c1 + [H], 112.7
C-H: C#Cc1ccc2cccc(-c3c[c]ccc3)c2c1 + [H], 112.6
C-H: C#Cc1ccc2cccc(-c3cc[c]cc3)c2c1 + [H], 112.9
C-H: C#Cc1[c]c2c(-c3ccccc3)cccc2cc1 + [H], 113.3

### O=S(=O)(Nc1ccccn1)c1cnc2nccnc2n1

N-S: O=[S](=O)c1cnc2nccnc2n1 + [NH]c1ccccn1, 66.7
C-N: [NH]S(=O)(=O)c1cnc2nccnc2n1 + [c]1ccccn1, 105.4
C-S: O=[S](=O)Nc1ccccn1 + [c]1cnc2nccnc2n1, 75.5
N-H: O=S(=O)([N]c1ccccn1)c1cnc2nccnc2n1 + [H], 98.4
C-H: O=S(=O)(Nc1[c]cccn1)c1cnc2nccnc2n1 + [H], 114.1
C-H: O=S(=O)(Nc1c[c]ccn1)c1cnc2nccnc2n1 + [H], 112.7
C-H: O=S(=O)(Nc1cc[c]cn1)c1cnc2nccnc2n1 + [H], 114.5
C-H: O=S(=O)(Nc1ccc[c]n1)c1cnc2nccnc2n1 + [H], 108.4
C-H: O=S(=O)(Nc1ccccn1)c1[c]nc2nccnc2n1 + [H], 108.9
C-H: O=S(=O)(Nc1ccccn1)c1cnc2n[c]cnc2n1 + [H], 106.8
C-H: O=S(=O)(Nc1ccccn1)c1cnc2nc[c]nc2n1 + [H], 107.0

### C=Cc1cccc2cc(Br)[nH]c12

C-C: [CH]=C + Brc1cc2ccc[c]c2[nH]1, 117.3
C-Br: C=Cc1cccc2c[c][nH]c12 + [Br], 86.7
C-H: [CH]=Cc1cccc2cc(Br)[nH]c12 + [H], 108.6
C-H: C=[C]c1cccc2cc(Br)[nH]c12 + [H], 101.6
C-H: C=Cc1[c]ccc2cc(Br)[nH]c12 + [H], 113.3
C-H: C=Cc1c[c]cc2cc(Br)[nH]c12 + [H], 113.2
C-H: C=Cc1cc[c]c2cc(Br)[nH]c12 + [H], 113.6
C-H: C=Cc1cccc2[c]c(Br)[nH]c12 + [H], 121.0
N-H: C=Cc1cccc2c1[N]C(Br)=C2 + [H], 88.9

### COC(C)c1ccc2ccc(C)c(N=Cc3cscn3)c2c1

C-O: [CH3] + Cc1ccc2ccc(C(C)[O])cc2c1N=Cc1cscn1, 85.4
C-O: C[O] + C[CH]c1ccc2ccc(C)c(N=Cc3cscn3)c2c1, 74.3
C-C: CO[CH]c1ccc2ccc(C)c(N=Cc3cscn3)c2c1 + [CH3], 75.1
C-C: C[CH]OC + Cc1ccc2cc[c]cc2c1N=Cc1cscn1, 99.9
C-C: COC(C)c1ccc2cc[c]c(N=Cc3cscn3)c2c1 + [CH3], 102.5
C-N: COC(C)c1ccc2ccc(C)[c]c2c1 + [N]=Cc1cscn1, 92.5
C-C: [CH]=Nc1c(C)ccc2ccc(C(C)OC)cc12 + [c]1cscn1, 108.6
C-H: [CH2]OC(C)c1ccc2ccc(C)c(N=Cc3cscn3)c2c1 + [H], 96.5
C-H: CO[C](C)c1ccc2ccc(C)c(N=Cc3cscn3)c2c1 + [H], 85.9
C-H: [CH2]C(OC)c1ccc2ccc(C)c(N=Cc3cscn3)c2c1 + [H], 102.9
C-H: COC(C)c1[c]cc2ccc(C)c(N=Cc3cscn3)c2c1 + [H], 112.8
C-H: COC(C)c1c[c]c2ccc(C)c(N=Cc3cscn3)c2c1 + [H], 112.8
C-H: COC(C)c1ccc2[c]cc(C)c(N=Cc3cscn3)c2c1 + [H], 113.5
C-H: COC(C)c1ccc2c[c]c(C)c(N=Cc3cscn3)c2c1 + [H], 112.2
C-H: [CH2]c1ccc2ccc(C(C)OC)cc2c1N=Cc1cscn1 + [H], 87.7
C-H: COC(C)c1ccc2ccc(C)c(N=[C]c3cscn3)c2c1 + [H], 98.9
C-H: COC(C)c1ccc2ccc(C)c(N=Cc3[c]scn3)c2c1 + [H], 115.6
C-H: COC(C)c1ccc2ccc(C)c(N=Cc3cs[c]n3)c2c1 + [H], 112.1
C-H: COC(C)c1[c]c2c(N=Cc3cscn3)c(C)ccc2cc1 + [H], 111.4

### CC(C=O)C1CO1

C-C: [CH3] + O=C[CH]C1CO1, 79.2
C-C: C[CH]C1CO1 + [CH]=O, 79.0
C-C: C[CH]C=O + [CH]1CO1, 84.7
C-H: [CH2]C(C=O)C1CO1 + [H], 102.1
C-H: C[C](C=O)C1CO1 + [H], 85.6
C-H: CC([C]=O)C1CO1 + [H], 89.5
C-H: CC(C=O)[C]1CO1 + [H], 102.6
C-H: CC(C=O)C1[CH]O1 + [H], 104.1

### CC(C)(C)C(O)C(=O)OCCl

C-C: [CH3] + C[C](C)C(O)C(=O)OCCl, 86.6
C-C: C[C](C)C + O=C([CH]O)OCCl, 72.3
C-O: CC(C)(C)[CH]C(=O)OCCl + [OH], 91.2
C-C: CC(C)(C)[CH]O + O=[C]OCCl, 91.0
C-O: CC(C)(C)C(O)[C]=O + [O]CCl, 96.5
C-Cl: [CH2]OC(=O)C(O)C(C)(C)C + [Cl], 82.8
C-H: [CH2]C(C)(C)C(O)C(=O)OCCl + [H], 102.4
C-H: CC(C)(C)[C](O)C(=O)OCCl + [H], 84.8
O-H: CC(C)(C)C([O])C(=O)OCCl + [H], 108.6
C-H: CC(C)(C)C(O)C(=O)O[CH]Cl + [H], 99.2

### OOCCS

O-O: [OH] + [O]CCS, 44.4
C-O: [O]O + [CH2]CS, 69.7
C-S: [CH2]COO + [SH], 75.9
O-H: [O]OCCS + [H], 86.1
C-H: OOC[CH]S + [H], 93.2
S-H: OOCC[S] + [H], 87.5

### CC(C)(C)CC(O)CS(C)(=O)=O

C-C: [CH3] + C[C](C)CC(O)CS(C)(=O)=O, 85.7
C-C: C[C](C)C + [CH2]C(O)CS(C)(=O)=O, 86.6
C-C: [CH2]C(C)(C)C + CS(=O)(=O)C[CH]O, 83.1
C-O: CC(C)(C)C[CH]CS(C)(=O)=O + [OH], 94.4
C-C: CC(C)(C)C[CH]O + [CH2]S(C)(=O)=O, 90.6
C-S: [CH2]C(O)CC(C)(C)C + C[S](=O)=O, 74.9
C-S: CC(C)(C)CC(O)C[S](=O)=O + [CH3], 72.3
C-H: [CH2]C(C)(C)CC(O)CS(C)(=O)=O + [H], 102.5
C-H: CC(C)(C)[CH]C(O)CS(C)(=O)=O + [H], 99.8
C-H: CC(C)(C)C[C](O)CS(C)(=O)=O + [H], 90.7
O-H: CC(C)(C)CC([O])CS(C)(=O)=O + [H], 107.3
C-H: CC(C)(C)CC(O)[CH]S(C)(=O)=O + [H], 101.4
C-H: [CH2]S(=O)(=O)CC(O)CC(C)(C)C + [H], 104.8